# (BeS)8 clusters (machine-learned potential, ±0.05 eV), calculated

isomer,shape,neighbours per atom,relative energy (eV)
A,compact,3.0,0.0
B,compact,3.0,0.9
C,compact,2.9,1.0
D,compact,3.0,1.0
E,compact,3.0,1.2
F,compact,3.0,1.4

Isomer A (Å):
16
Be8S8
S      -0.174     -1.730      2.570
Be     -1.200     -0.003      2.296
Be      1.043     -0.168      2.208
S       0.043      1.530      2.688
Be     -0.921     -1.662      0.687
S      -2.465     -0.334      0.769
S       2.196      0.286      0.627
S       0.119     -2.299     -0.900
Be      1.446     -0.752     -0.911
Be      0.652      1.610      0.757
Be     -1.822      0.820     -0.734
S      -0.493      2.366     -0.700
Be     -0.329     -1.029     -2.393
S      -1.887      0.214     -2.667
S       1.374     -0.001     -2.792
Be     -0.157      1.212     -2.312

Neighbours:
Be: 8 with 3 S
S: 8 with 3 Be

Isomer B (Å):
atom,x,y,z
Be,2.707,-0.660,-0.171
Be,1.570,-0.290,1.752
Be,-1.538,-0.897,-1.561
Be,-1.263,1.336,-1.301
S,-0.019,0.686,2.490
S,-0.511,-2.619,-1.629
S,-0.444,2.697,-0.076
S,-0.798,0.359,-2.990
Be,0.935,1.765,1.044
Be,1.272,-2.306,-0.766
Be,-1.234,1.120,0.954
S,2.804,1.064,0.850
Be,0.507,-1.087,-2.514
S,2.454,-1.268,-2.066
S,2.033,-2.124,1.082
S,-2.565,0.190,-0.224

Neighbours:
Be: 8 with 3 S
S: 8 with 3 Be

Isomer C (Å):
16
Be8S8
Be      3.245     -0.445      0.528
Be      2.403      0.691      2.265
Be     -1.229     -1.739     -0.179
Be     -1.316      0.632     -0.753
S       0.395      0.791      2.148
S       0.040     -2.706      1.122
S       0.348      1.416     -1.418
S      -0.328     -2.018     -2.030
Be      1.244      1.410      0.408
Be      1.001     -1.164      1.963
Be      1.021     -2.460     -0.606
S       3.237      1.588      0.668
Be      0.969     -0.497     -1.770
S       2.665     -1.400     -1.128
S       2.998     -1.214      2.392
S      -2.603     -0.368      0.120

Neighbours:
Be: 7 with 3 S, 1 with 2 S
S: 7 with 3 Be, 1 with 2 Be

# (CaO2H2)2 clusters (machine-learned potential, ±0.5 kcal/mol)

isomer,shape,neighbours per atom,relative energy (kcal/mol)
A,flat,2.0,0
B,compact,2.2,4
C,flattened,2.4,36
D,flattened,2.0,38
E,compact,2.0,39
F,compact,2.0,43

Isomer A (Å):
H 1.235 0.521 -1.905
H 2.761 3.768 1.951
Ca 1.122 1.541 0.848
O 0.816 0.410 -1.054
O 2.237 3.058 1.598
O -1.874 -2.564 -1.131
H -2.408 -3.273 -1.472
O -0.435 0.080 1.500
H -0.852 -0.032 2.352
Ca -0.744 -1.050 -0.401

Neighbours:
Ca: 2 with 3 O
H: 4 with 1 O
O: 2 with 2 Ca and 1 H, 2 with 1 Ca and 1 H

Isomer B (Å):
H (-1.50, 1.92, -1.18); H (-0.11, -2.23, -2.29); O (2.75, 0.76, -0.70); Ca (0.83, 0.08, -0.57); H (-0.23, -0.99, 2.06); O (-0.52, -0.69, 1.21); O (-0.35, -1.73, -1.51); O (-1.28, 1.00, -1.05); H (3.64, 1.08, -0.75); Ca (-1.95, -0.91, -0.36)

Neighbours:
Ca: 1 with 4 O, 1 with 3 O
H: 4 with 1 O
O: 3 with 2 Ca and 1 H, 1 with 1 Ca and 1 H

Isomer C (Å):
H -0.331 2.239 0.637
H 1.195 -1.633 -1.526
O 0.964 1.080 -1.027
Ca 0.996 -0.178 0.922
H -1.518 -0.641 1.837
O -1.019 -1.147 1.191
O 0.585 -1.622 -0.787
O -0.655 1.396 0.961
H 1.550 0.875 -1.756
Ca -1.050 -0.039 -0.769

Neighbours:
Ca: 2 with 4 O
H: 4 with 1 O
O: 4 with 2 Ca and 1 H